A relaxed molecule, calculated positions (bohr). Atoms in the order of the SMILES, hydrogens last

**C#C[C@@H](O)CC(=O)CC1CC1**

{"atoms": ["C", "C", "C", "O", "C", "C", "O", "C", "C", "C", "C", "H", "H", "H", "H", "H", "H", "H", "H", "H", "H", "H", "H"],
 "positions": [[2.791, -0.009, 5.071], [3.463, -1.371, 3.375], [4.216, -2.98, 1.225], [3.302, -5.469, 1.456], [3.359, -1.749, -1.256], [0.516, -1.384, -1.28], [-0.886, -3.116, -0.723], [-0.456, 1.197, -1.988], [-3.274, 1.441, -1.861], [-4.409, 3.999, -1.386], [-4.47, 2.005, 0.642], [2.211, 1.155, 6.601], [6.268, -3.122, 1.212], [1.518, -5.398, 1.066], [4.323, 0.052, -1.522], [3.87, -3.009, -2.805], [0.449, 2.546, -0.704], [0.282, 1.641, -3.87], [-4.312, 0.185, -3.093], [-3.127, 5.569, -1.141], [-6.157, 4.462, -2.325], [-3.22, 2.232, 2.24], [-6.257, 1.124, 1.07]]}

C3 [C@@H]: H13, O4, C5 clockwise seen from C2